## Geometry and vibrations (computed, gas phase, Å, at the energy minimum)

### O=C(/C=C/CF)OCc1ccncc1, C10H10FNO2

Vibrational wavenumbers, cm⁻¹: 20, 30, 51, 82, 114, 130, 193, 220, 232, 276, 309, 378, 384, 450, 513, 595, 621, 678, 691, 750, 760, 814, 851, 870, 892, 931, 944, 984, 996, 1005, 1008, 1009, 1046, 1054, 1093, 1110, 1133, 1195, 1238, 1254, 1255, 1278, 1302, 1308, 1337, 1374, 1411, 1425, 1446, 1497, 1501, 1532, 1614, 1650, 1722, 1776, 3046, 3089, 3091, 3152, 3170, 3173, 3177, 3193, 3211, 3226
Zero-point energy: 117.0 kcal/mol
Entropy at 298.15 K (vibrations below 60 cm^-1 counted as 60): 476.9 J/(mol K)
Rotational constants (GHz): 1.518, 0.271, 0.269

24
O=C(/C=C/CF)OCc1ccncc1
O -1.4357 -0.8983 -0.6168
C -0.3617 -0.6324 -1.0989
C -0.1430 0.0988 -2.3635
C -1.1919 0.5194 -3.0676
C -1.0983 1.2598 -4.3520
F 0.2153 1.4598 -4.7244
O 0.8156 -0.9787 -0.5449
C 0.7268 -1.6856 0.7074
C 0.6259 -0.7276 1.8585
C 1.7701 -0.1621 2.4118
C 1.6384 0.7308 3.4673
N 0.4637 1.0862 3.9938
C -0.6286 0.5378 3.4557
C -0.6031 -0.3640 2.3980
H 0.8729 0.2739 -2.6824
H -2.1901 0.3168 -2.6957
H -1.5934 0.7027 -5.1494
H -1.5771 2.2366 -4.2668
H -0.1284 -2.3558 0.6786
H 1.6491 -2.2570 0.7614
H 2.7509 -0.4124 2.0303
H 2.5153 1.1806 3.9145
H -1.5727 0.8358 3.8929
H -1.5202 -0.7653 1.9920

### O=C(/C=C/CO)OCO, C5H8O4

Vibrational wavenumbers, cm⁻¹: 60, 67, 112, 165, 182, 229, 246, 294, 330, 389, 537, 582, 612, 700, 778, 852, 927, 937, 980, 1021, 1026, 1078, 1133, 1138, 1200, 1220, 1307, 1312, 1339, 1391, 1416, 1425, 1463, 1492, 1521, 1714, 1759, 3014, 3072, 3080, 3166, 3178, 3217, 3796, 3843
Zero-point energy: 84.8 kcal/mol
Entropy at 298.15 K (vibrations below 60 cm^-1 counted as 60): 406.9 J/(mol K)
Rotational constants (GHz): 5.235, 0.646, 0.599

17
O=C(/C=C/CO)OCO
O -0.3246 -0.5014 1.7042
C 0.3502 -0.0687 0.7949
C -0.1135 0.1507 -0.5874
C -1.3632 -0.1640 -0.9284
C -1.9415 0.0173 -2.2932
O -1.0791 0.6487 -3.2133
O 1.6416 0.2679 0.9380
C 2.1396 0.0976 2.2778
O 2.1918 -1.2277 2.6549
H 0.5951 0.5500 -1.2974
H -2.0165 -0.5827 -0.1707
H -2.8936 0.5513 -2.2087
H -2.1706 -0.9624 -2.7142
H -0.9576 1.5585 -2.9358
H 3.1521 0.4802 2.2432
H 1.5088 0.6908 2.9389
H 1.2811 -1.5060 2.7972

### O=C(/C=C/CO)OCOC(F)(F)F, C6H7F3O4

Vibrational wavenumbers, cm⁻¹: 24, 26, 45, 67, 94, 116, 204, 212, 231, 264, 277, 297, 304, 430, 471, 520, 594, 613, 644, 675, 690, 798, 845, 875, 928, 978, 1011, 1027, 1053, 1134, 1140, 1154, 1194, 1214, 1220, 1260, 1306, 1318, 1324, 1353, 1392, 1418, 1457, 1491, 1533, 1714, 1778, 3014, 3081, 3099, 3165, 3173, 3218, 3841
Zero-point energy: 87.6 kcal/mol
Entropy at 298.15 K (vibrations below 60 cm^-1 counted as 60): 485.1 J/(mol K)
Rotational constants (GHz): 1.868, 0.281, 0.260

20
O=C(/C=C/CO)OCOC(F)(F)F
O 1.2174 -0.3204 1.4894
C 0.3390 -0.1638 0.6769
C -0.6273 0.9477 0.6321
C -0.5724 1.9102 1.5529
C -1.5006 3.0788 1.6123
O -2.5164 3.0654 0.6345
O 0.1231 -1.0309 -0.3366
C 1.0299 -2.1223 -0.3521
O 0.6884 -2.9197 -1.4557
C 1.3323 -2.6311 -2.6050
F 1.1900 -1.3589 -2.9693
F 0.8391 -3.4045 -3.5497
F 2.6450 -2.8612 -2.5105
H -1.3512 0.9556 -0.1688
H 0.1937 1.8520 2.3186
H -1.9191 3.1487 2.6215
H -0.9306 3.9940 1.4478
H -3.1263 2.3548 0.8421
H 0.8927 -2.7337 0.5326
H 2.0535 -1.7606 -0.4132

### O=C(/C=C\CO)OCS, C5H8O3S

Vibrational wavenumbers, cm⁻¹: 37, 78, 97, 138, 180, 236, 303, 310, 357, 412, 457, 578, 587, 703, 717, 770, 808, 839, 914, 923, 1005, 1008, 1048, 1085, 1095, 1212, 1239, 1268, 1304, 1365, 1387, 1440, 1454, 1471, 1507, 1687, 1747, 2717, 3025, 3110, 3116, 3167, 3183, 3210, 3766
Zero-point energy: 81.6 kcal/mol
Entropy at 298.15 K (vibrations below 60 cm^-1 counted as 60): 411.8 J/(mol K)
Rotational constants (GHz): 3.060, 0.664, 0.608

17
O=C(/C=C\CO)OCS
O 0.2943 0.9512 -0.0534
C 0.4504 -0.2173 -0.3436
C -0.0331 -1.3796 0.4177
C -0.8963 -1.2904 1.4376
C -1.5038 -0.0213 1.9862
O -0.5562 0.8254 2.6020
O 1.1147 -0.6081 -1.4435
C 1.6150 0.4545 -2.2598
S 0.3662 1.2425 -3.2834
H 0.3367 -2.3402 0.0908
H -1.1872 -2.2192 1.9133
H -2.2308 -0.2771 2.7527
H -2.0308 0.5012 1.1828
H -0.0343 1.1905 1.8788
H 2.3235 -0.0163 -2.9315
H 2.1066 1.1929 -1.6351
H -0.1349 2.0112 -2.3115